# Conformers (computed, gas phase, atoms numbered as in the SMILES, hydrogens last, ±0.1 kcal/mol)

## C=C[C@@H](N/C=C\Br)C(C)=O

conformer: shape, ΔE (kcal/mol)
1: C1-C2-C3-N4 124°; C2-C3-N4-C5 -53°; C3-N4-C5-C6 158°; C2-C3-C8-C9 76°, 0.00
2: C1-C2-C3-N4 -15°; C2-C3-N4-C5 -60°; C3-N4-C5-C6 161°; C2-C3-C8-C9 71°, 0.41
3: C1-C2-C3-N4 -1°; C2-C3-N4-C5 -80°; C3-N4-C5-C6 150°; C2-C3-C8-C9 -101°, 0.87
4: C1-C2-C3-N4 -14°; C2-C3-N4-C5 -174°; C3-N4-C5-C6 155°; C2-C3-C8-C9 -85°, 1.04
5: C1-C2-C3-N4 131°; C2-C3-N4-C5 -175°; C3-N4-C5-C6 157°; C2-C3-C8-C9 -77°, 1.63

## C=C[C@@H](N/C=C/Br)[C@@H]1CO1

1: C1-C2-C3-N4 140°; C2-C3-N4-C5 -76°; C3-N4-C5-C6 14°; C2-C3-C8-C9 -83°; hydrogen bond N4-H···O10 2.16 Å, 0.00
2: C1-C2-C3-N4 127°; C2-C3-N4-C5 -65°; C3-N4-C5-C6 -143°; C2-C3-C8-C9 -87°, 0.78
3: C1-C2-C3-N4 120°; C2-C3-N4-C5 -68°; C3-N4-C5-C6 -13°; C2-C3-C8-C9 18°, 1.19
4: C1-C2-C3-N4 -14°; C2-C3-N4-C5 -72°; C3-N4-C5-C6 -143°; C2-C3-C8-C9 -89°; hydrogen bond N4-H···O10 2.21 Å, 1.82
5: C1-C2-C3-N4 113°; C2-C3-N4-C5 -65°; C3-N4-C5-C6 144°; C2-C3-C8-C9 21°, 1.88

## C=C[C@@H](N/C=C/Br)[C@H]1CO1

1: C1-C2-C3-N4 124°; C2-C3-N4-C5 -68°; C3-N4-C5-C6 -12°; C2-C3-C8-C9 -155°, 0.00
2: C1-C2-C3-N4 125°; C2-C3-N4-C5 -63°; C3-N4-C5-C6 -142°; C2-C3-C8-C9 102°, 0.93
3: C1-C2-C3-N4 0°; C2-C3-N4-C5 -73°; C3-N4-C5-C6 152°; C2-C3-C8-C9 -156°, 1.20
4: C1-C2-C3-N4 1°; C2-C3-N4-C5 -75°; C3-N4-C5-C6 -6°; C2-C3-C8-C9 -34°, 1.39
5: C1-C2-C3-N4 -147°; C2-C3-N4-C5 66°; C3-N4-C5-C6 -17°; C2-C3-C8-C9 94°, 2.31

## C=C[C@@H](N/C=C\Br)[C@@H]1CO1

1: C1-C2-C3-N4 128°; C2-C3-N4-C5 -61°; C3-N4-C5-C6 -154°; C2-C3-C8-C9 -87°, 0.00
2: C1-C2-C3-N4 115°; C2-C3-N4-C5 -65°; C3-N4-C5-C6 153°; C2-C3-C8-C9 23°, 1.05
3: C1-C2-C3-N4 119°; C2-C3-N4-C5 66°; C3-N4-C5-C6 -153°; C2-C3-C8-C9 31°, 1.27
4: C1-C2-C3-N4 -114°; C2-C3-N4-C5 -167°; C3-N4-C5-C6 -156°; C2-C3-C8-C9 -105°, 1.41
5: C1-C2-C3-N4 -121°; C2-C3-N4-C5 46°; C3-N4-C5-C6 153°; C2-C3-C8-C9 -103°, 1.47